Calculated bond dissociation enthalpy by substituent (isolated molecules, 298.15 K, machine-learned potential, ±0.6 kcal/mol)

substituent: molecule, product, bond dissociation enthalpy (kcal/mol)
- vinyl: C=CCC(=O)Nc1cccc(C=C)c1, [CH2]C=C + C=Cc1cccc(N[C]=O)c1, 73.4
- phenyl: C=Cc1cccc(NC(=O)Cc2ccccc2)c1, C=Cc1cccc(N[C]=O)c1 + [CH2]c1ccccc1, 76.6
- ethynyl: C#CCC(=O)Nc1cccc(C=C)c1, C#C[CH2] + C=Cc1cccc(N[C]=O)c1, 77.1
- cyano: C=Cc1cccc(NC(=O)CC#N)c1, C=Cc1cccc(N[C]=O)c1 + [CH2]C#N, 79.7
- formyl: C=Cc1cccc(NC(=O)CC=O)c1, C=Cc1cccc(N[C]=O)c1 + [CH2]C=O, 81.0
- methylthio: C=Cc1cccc(NC(=O)CSC)c1, C=Cc1cccc(N[C]=O)c1 + [CH2]SC, 81.7
- mercapto: C=Cc1cccc(NC(=O)CS)c1, C=Cc1cccc(N[C]=O)c1 + [CH2]S, 81.8
- dimethylamino: C=Cc1cccc(NC(=O)CN(C)C)c1, C=Cc1cccc(N[C]=O)c1 + [CH2]N(C)C, 82.2
- amino: C=Cc1cccc(NC(=O)CN)c1, C=Cc1cccc(N[C]=O)c1 + [CH2]N, 83.0
- acetyl: C=Cc1cccc(NC(=O)CC(C)=O)c1, C=Cc1cccc(N[C]=O)c1 + [CH2]C(C)=O, 83.1
- acetamido: C=Cc1cccc(NC(=O)CNC(C)=O)c1, C=Cc1cccc(N[C]=O)c1 + [CH2]NC(C)=O, 83.7
- carboxy: C=Cc1cccc(NC(=O)CC(=O)O)c1, C=Cc1cccc(N[C]=O)c1 + [CH2]C(=O)O, 84.2
- methoxycarbonyl: C=Cc1cccc(NC(=O)CC(=O)OC)c1, C=Cc1cccc(N[C]=O)c1 + [CH2]C(=O)OC, 84.8
- nitro: C=Cc1cccc(NC(=O)C[N+](=O)[O-])c1, C=Cc1cccc(N[C]=O)c1 + [CH2][N+](=O)[O-], 85.0
- chloro: C=Cc1cccc(NC(=O)CCl)c1, C=Cc1cccc(N[C]=O)c1 + [CH2]Cl, 85.3
- cyclopropyl: C=Cc1cccc(NC(=O)CC2CC2)c1, C=Cc1cccc(N[C]=O)c1 + [CH2]C1CC1, 85.4
- hydroxy: C=Cc1cccc(NC(=O)CO)c1, C=Cc1cccc(N[C]=O)c1 + [CH2]O, 85.4
- methoxy: C=Cc1cccc(NC(=O)COC)c1, C=Cc1cccc(N[C]=O)c1 + [CH2]OC, 85.5
- acetoxy: C=Cc1cccc(NC(=O)COC(C)=O)c1, C=Cc1cccc(N[C]=O)c1 + [CH2]OC(C)=O, 86.1
- bromo: C=Cc1cccc(NC(=O)CBr)c1, C=Cc1cccc(N[C]=O)c1 + [CH2]Br, 86.3
- carbamoyl: C=Cc1cccc(NC(=O)CC(N)=O)c1, C=Cc1cccc(N[C]=O)c1 + [CH2]C(N)=O, 86.8
- methyl: C=Cc1cccc(NC(=O)CC)c1, C=Cc1cccc(N[C]=O)c1 + [CH2]C, 87.0
- trifluoromethyl: C=Cc1cccc(NC(=O)CC(F)(F)F)c1, C=Cc1cccc(N[C]=O)c1 + [CH2]C(F)(F)F, 87.4
- ethyl: C=Cc1cccc(NC(=O)CCC)c1, C=Cc1cccc(N[C]=O)c1 + [CH2]CC, 87.7
- tert-butyl: C=Cc1cccc(NC(=O)CC(C)(C)C)c1, C=Cc1cccc(N[C]=O)c1 + [CH2]C(C)(C)C, 87.8
- H: C=Cc1cccc(NC(C)=O)c1, C=Cc1cccc(N[C]=O)c1 + [CH3], 87.8
- isopropyl: C=Cc1cccc(NC(=O)CC(C)C)c1, C=Cc1cccc(N[C]=O)c1 + [CH2]C(C)C, 88.1
- fluoro: C=Cc1cccc(NC(=O)CF)c1, C=Cc1cccc(N[C]=O)c1 + [CH2]F, 88.9
- hydroxymethyl: C=Cc1cccc(NC(=O)CCO)c1, C=Cc1cccc(N[C]=O)c1 + [CH2]CO, 90.2
- aminomethyl: C=Cc1cccc(NC(=O)CCN)c1, C=Cc1cccc(N[C]=O)c1 + [CH2]CN, 91.0
- methylsulfonyl: C=Cc1cccc(NC(=O)CS(C)(=O)=O)c1, C=Cc1cccc(N[C]=O)c1 + [CH2]S(C)(=O)=O, 91.3

- carbamoyl: CC(=O)c1cccc(C(N)=O)c1, CC(=O)c1cc[c]c(C(N)=O)c1 + [H], 111.1
- dimethylamino: CC(=O)c1cccc(N(C)C)c1, CC(=O)c1cc[c]c(N(C)C)c1 + [H], 111.3
- tert-butyl: CC(=O)c1cccc(C(C)(C)C)c1, CC(=O)c1cc[c]c(C(C)(C)C)c1 + [H], 111.5
- acetyl: CC(=O)c1cccc(C(C)=O)c1, CC(=O)c1[c]ccc(C(C)=O)c1 + [H], 112.0
- isopropyl: CC(=O)c1cccc(C(C)C)c1, CC(=O)c1cc[c]c(C(C)C)c1 + [H], 112.2
- vinyl: C=Cc1cccc(C(C)=O)c1, C=Cc1[c]ccc(C(C)=O)c1 + [H], 112.3
- cyclopropyl: CC(=O)c1cccc(C2CC2)c1, CC(=O)c1cc[c]c(C2CC2)c1 + [H], 112.4
- phenyl: CC(=O)c1cccc(-c2ccccc2)c1, CC(=O)c1cc[c]c(-c2ccccc2)c1 + [H], 112.6
- ethyl: CCc1cccc(C(C)=O)c1, CCc1[c]ccc(C(C)=O)c1 + [H], 112.6
- aminomethyl: CC(=O)c1cccc(CN)c1, CC(=O)c1cc[c]c(CN)c1 + [H], 112.7
- methyl: CC(=O)c1cccc(C)c1, CC(=O)c1cc[c]c(C)c1 + [H], 112.7
- benzyl: CC(=O)c1cccc(Cc2ccccc2)c1, CC(=O)c1cc[c]c(Cc2ccccc2)c1 + [H], 112.7
- hydroxymethyl: CC(=O)c1cccc(CO)c1, CC(=O)c1cc[c]c(CO)c1 + [H], 112.8
- H: CC(=O)c1ccccc1, CC(=O)c1cc[c]cc1 + [H], 112.8
- methylthio: CSc1cccc(C(C)=O)c1, CSc1[c]ccc(C(C)=O)c1 + [H], 112.9
- mercapto: CC(=O)c1cccc(S)c1, CC(=O)c1cc[c]c(S)c1 + [H], 113.3
- amino: CC(=O)c1cccc(N)c1, CC(=O)c1cc[c]c(N)c1 + [H], 113.3
- acetamido: CC(=O)Nc1cccc(C(C)=O)c1, CC(=O)Nc1[c]ccc(C(C)=O)c1 + [H], 113.3
- methoxy: COc1cccc(C(C)=O)c1, COc1[c]ccc(C(C)=O)c1 + [H], 113.5
- formyl: CC(=O)c1cccc(C=O)c1, CC(=O)c1cc[c]c(C=O)c1 + [H], 113.5
- acetoxy: CC(=O)Oc1cccc(C(C)=O)c1, CC(=O)Oc1[c]ccc(C(C)=O)c1 + [H], 113.8
- methoxycarbonyl: COC(=O)c1cccc(C(C)=O)c1, COC(=O)c1[c]ccc(C(C)=O)c1 + [H], 113.9
- carboxy: CC(=O)c1cccc(C(=O)O)c1, CC(=O)c1cc[c]c(C(=O)O)c1 + [H], 114.0
- hydroxy: CC(=O)c1cccc(O)c1, CC(=O)c1cc[c]c(O)c1 + [H], 114.1
- ethynyl: C#Cc1cccc(C(C)=O)c1, C#Cc1[c]ccc(C(C)=O)c1 + [H], 114.1
- bromo: CC(=O)c1cccc(Br)c1, CC(=O)c1cc[c]c(Br)c1 + [H], 114.2
- trifluoromethyl: CC(=O)c1cccc(C(F)(F)F)c1, CC(=O)c1cc[c]c(C(F)(F)F)c1 + [H], 114.4
- methylsulfonyl: CC(=O)c1cccc(S(C)(=O)=O)c1, CC(=O)c1cc[c]c(S(C)(=O)=O)c1 + [H], 114.5
- chloro: CC(=O)c1cccc(Cl)c1, CC(=O)c1cc[c]c(Cl)c1 + [H], 114.6
- cyano: CC(=O)c1cccc(C#N)c1, CC(=O)c1cc[c]c(C#N)c1 + [H], 114.7
- fluoro: CC(=O)c1cccc(F)c1, CC(=O)c1cc[c]c(F)c1 + [H], 115.4
- nitro: CC(=O)c1cccc([N+](=O)[O-])c1, CC(=O)c1cc[c]c([N+](=O)[O-])c1 + [H], 115.8

- bromo: O=P(O)(O)OC(Br)CO, [CH2]C(Br)OP(=O)(O)O + [OH], 94.0
- fluoromethyl: O=P(O)(O)OC(CO)CF, [CH2]C(CF)OP(=O)(O)O + [OH], 95.4
- methylsulfonyl: CS(=O)(=O)C(CO)OP(=O)(O)O, [CH2]C(OP(=O)(O)O)S(C)(=O)=O + [OH], 95.7
- cyanomethyl: N#CCC(CO)OP(=O)(O)O, [CH2]C(CC#N)OP(=O)(O)O + [OH], 96.2
- aminomethyl: NCC(CO)OP(=O)(O)O, [CH2]C(CN)OP(=O)(O)O + [OH], 96.4
- nitro: O=[N+]([O-])C(CO)OP(=O)(O)O, [CH2]C(OP(=O)(O)O)[N+](=O)[O-] + [OH], 96.8
- mercapto: O=P(O)(O)OC(S)CO, [CH2]C(S)OP(=O)(O)O + [OH], 96.8
- silyl: O=P(O)(O)OC([SiH3])CO, [CH2]C([SiH3])OP(=O)(O)O + [OH], 96.9
- dimethylamino: CN(C)C(CO)OP(=O)(O)O, [CH2]C(OP(=O)(O)O)N(C)C + [OH], 97.1
- benzyl: O=P(O)(O)OC(CO)Cc1ccccc1, [CH2]C(Cc1ccccc1)OP(=O)(O)O + [OH], 97.1
- propargyl: C#CCC(CO)OP(=O)(O)O, C#CCC([CH2])OP(=O)(O)O + [OH], 97.4
- carboxy: O=C(O)C(CO)OP(=O)(O)O, [CH2]C(OP(=O)(O)O)C(=O)O + [OH], 97.4
- acetoxy: CC(=O)OC(CO)OP(=O)(O)O, [CH2]C(OC(C)=O)OP(=O)(O)O + [OH], 97.6
- chloromethyl: O=P(O)(O)OC(CO)CCl, [CH2]C(CCl)OP(=O)(O)O + [OH], 97.7
- 2-oxopropyl: CC(=O)CC(CO)OP(=O)(O)O, [CH2]C(CC(C)=O)OP(=O)(O)O + [OH], 97.7
- phenoxy: O=P(O)(O)OC(CO)Oc1ccccc1, [CH2]C(Oc1ccccc1)OP(=O)(O)O + [OH], 98.0
- formyl: O=CC(CO)OP(=O)(O)O, [CH2]C(C=O)OP(=O)(O)O + [OH], 98.2
- acetamido: CC(=O)NC(CO)OP(=O)(O)O, [CH2]C(NC(C)=O)OP(=O)(O)O + [OH], 98.3
- vinyl: C=CC(CO)OP(=O)(O)O, [CH2]C(C=C)OP(=O)(O)O + [OH], 98.4
- dimethylphosphino: CP(C)C(CO)OP(=O)(O)O, [CH2]C(OP(=O)(O)O)P(C)C + [OH], 98.5
- 4-methylphenyl: Cc1ccc(C(CO)OP(=O)(O)O)cc1, [CH2]C(OP(=O)(O)O)c1ccc(C)cc1 + [OH], 98.5
- isopropenyl: C=C(C)C(CO)OP(=O)(O)O, [CH2]C(OP(=O)(O)O)C(=C)C + [OH], 98.6
- acetyl: CC(=O)C(CO)OP(=O)(O)O, [CH2]C(OP(=O)(O)O)C(C)=O + [OH], 98.7
- carboxymethyl: O=C(O)CC(CO)OP(=O)(O)O, [CH2]C(CC(=O)O)OP(=O)(O)O + [OH], 98.7
- 4-(trifluoromethyl)phenyl: O=P(O)(O)OC(CO)c1ccc(C(F)(F)F)cc1, [CH2]C(OP(=O)(O)O)c1ccc(C(F)(F)F)cc1 + [OH], 99.0
- 4-methoxyphenyl: COc1ccc(C(CO)OP(=O)(O)O)cc1, [CH2]C(OP(=O)(O)O)c1ccc(OC)cc1 + [OH], 99.0
- isopropyl: CC(C)C(CO)OP(=O)(O)O, [CH2]C(OP(=O)(O)O)C(C)C + [OH], 99.2
- 4-cyanophenyl: N#Cc1ccc(C(CO)OP(=O)(O)O)cc1, [CH2]C(OP(=O)(O)O)c1ccc(C#N)cc1 + [OH], 99.4
- methoxy: COC(CO)OP(=O)(O)O, [CH2]C(OC)OP(=O)(O)O + [OH], 99.4
- methyl: CC(CO)OP(=O)(O)O, [CH2]C(C)OP(=O)(O)O + [OH], 99.4
- H: O=P(O)(O)OCCO, [CH2]COP(=O)(O)O + [OH], 99.5
- methoxycarbonyl: COC(=O)C(CO)OP(=O)(O)O, [CH2]C(OP(=O)(O)O)C(=O)OC + [OH], 99.7
- ethyl: CCC(CO)OP(=O)(O)O, [CH2]C(CC)OP(=O)(O)O + [OH], 99.7
- 4-nitrophenyl: O=[N+]([O-])c1ccc(C(CO)OP(=O)(O)O)cc1, [CH2]C(OP(=O)(O)O)c1ccc([N+](=O)[O-])cc1 + [OH], 99.8
- 2-furyl: O=P(O)(O)OC(CO)c1ccco1, [CH2]C(OP(=O)(O)O)c1ccco1 + [OH], 99.8
- ethynyl: C#CC(CO)OP(=O)(O)O, C#CC([CH2])OP(=O)(O)O + [OH], 99.9
- hydroxy: O=P(O)(O)OC(O)CO, [CH2]C(O)OP(=O)(O)O + [OH], 100.1
- 4-fluorophenyl: O=P(O)(O)OC(CO)c1ccc(F)cc1, [CH2]C(OP(=O)(O)O)c1ccc(F)cc1 + [OH], 100.2
- hydroxymethyl: O=P(O)(O)OC(CO)CO, [CH2]C(CO)OP(=O)(O)O + [OH], 100.4
- amino: NC(CO)OP(=O)(O)O, [CH2]C(N)OP(=O)(O)O + [OH], 101.1